**Proton affinities (computed, gas phase, 298.15 K, ±2 kJ/mol)**

C=Cc1cc2cccc(N(C)C)c2[nH]1

ion formed: atom; proton affinity (kJ/mol)
C=Cc1cc2cccc([NH+](C)C)c2[nH]1: N; 937.2

C=Cc1cc2cccc(N)c2[nH]1

C=Cc1cc2cccc([NH3+])c2[nH]1: N; 883.3

C=Cc1cc2cccc(NC(C)=O)c2[nH]1

C=Cc1cc2cccc(NC(C)=[OH+])c2[nH]1: O; 882.0

C=Cc1cc2cccc(O)c2[nH]1

C=Cc1cc2cccc([OH2+])c2[nH]1: O; 749.3

C=Cc1cc2cccc(S(C)(=O)=O)c2[nH]1

C=Cc1cc2cccc(S(C)(=O)=[OH+])c2[nH]1: O; 834.7